Bonds broken and formed, computed (isolated molecules, 298.15 K, bond dissociation enthalpies in kJ/mol, machine-learned potential, ±2 kJ/mol)

C=COCC=CS(C)(=O)=O + chloromethane, CCl -> COCC=CS(C)(=O)=O + vinyl chloride, C=CCl
Broken: O-C in C=COCC=CS(C)(=O)=O 424.7, C-Cl in chloromethane, CCl 349.7
Formed: O-C in COCC=CS(C)(=O)=O 355.1, C-Cl in vinyl chloride, C=CCl 396.0
ΔH = 774.4 - 751.1 = 23.3 kJ/mol

C#CN1CCC(Br)CC1 + ammonia, N -> NN1CCC(Br)CC1 + acetylene, C#C
Broken: N-C in C#CN1CCC(Br)CC1 481.0, N-H in ammonia, N 448.6
Formed: N-N in NN1CCC(Br)CC1 269.0, C-H in acetylene, C#C 557.2
ΔH = 929.6 - 826.2 = 103.4 kJ/mol